## Conformers, computed (gas phase, atoms numbered as in the SMILES, hydrogens last, machine-learned potential, ±0.004 eV)

### N#C[C@@H](CCl)Cc1cccs1

conformer,shape,ΔE (eV)
1,C2-C3-C4-Cl5 -173°; C2-C3-C6-C7 -66°; C3-C6-C7-C8 77°,0.000
2,C2-C3-C4-Cl5 64°; C2-C3-C6-C7 178°; C3-C6-C7-C8 101°,0.009
3,C2-C3-C4-Cl5 -172°; C2-C3-C6-C7 65°; C3-C6-C7-C8 -89°,0.037
4,C2-C3-C4-Cl5 -64°; C2-C3-C6-C7 177°; C3-C6-C7-C8 111°,0.056
5,C2-C3-C4-Cl5 -65°; C2-C3-C6-C7 -67°; C3-C6-C7-C8 76°,0.060

### N#C[C@@H](CCl)c1ccc(C(F)(F)F)cc1

conformer,shape,ΔE (eV)
1,C2-C3-C4-Cl5 -172°; C2-C3-C6-C7 141°; C8-C9-C10-F11 144°,0.000
2,C2-C3-C4-Cl5 -63°; C2-C3-C6-C7 -29°; C8-C9-C10-F11 139°,0.007
3,C2-C3-C4-Cl5 64°; C2-C3-C6-C7 -25°; C8-C9-C10-F11 123°,0.024

### N#C[C@@H](CF)C(N)=O

conformer,shape,ΔE (eV)
1,C2-C3-C4-F5 61°; C2-C3-C6-N7 -1°; C3-C6-N7-H12 -178°,0.000
2,C2-C3-C4-F5 -166°; C2-C3-C6-N7 80°; C3-C6-N7-H12 -172°,0.108
3,C2-C3-C4-F5 -167°; C2-C3-C6-N7 174°; C3-C6-N7-H12 173°,0.119
4,C2-C3-C4-F5 -177°; C2-C3-C6-N7 -41°; C3-C6-N7-H12 176°,0.131

### N#C[C@@H](CF)CCl

conformer,shape,ΔE (eV)
1,C2-C3-C4-F5 -176°; C2-C3-C6-Cl7 -62°,0.000
2,C2-C3-C4-F5 65°; C2-C3-C6-Cl7 172°,0.000
3,C2-C3-C4-F5 -176°; C2-C3-C6-Cl7 66°,0.025
4,C2-C3-C4-F5 -64°; C2-C3-C6-Cl7 172°,0.041
5,C2-C3-C4-F5 -67°; C2-C3-C6-Cl7 -66°,0.068

### N#C[C@@H](CF)COc1ccccc1

conformer,shape,ΔE (eV)
1,C2-C3-C4-F5 64°; C2-C3-C6-O7 173°; C3-C6-O7-C8 179°; C6-O7-C8-C9 -179°,0.000
2,C2-C3-C4-F5 -62°; C2-C3-C6-O7 175°; C3-C6-O7-C8 179°; C6-O7-C8-C9 1°,0.026
3,C2-C3-C4-F5 62°; C2-C3-C6-O7 175°; C3-C6-O7-C8 -78°; C6-O7-C8-C9 177°,0.029
4,C2-C3-C4-F5 -173°; C2-C3-C6-O7 68°; C3-C6-O7-C8 77°; C6-O7-C8-C9 -176°,0.051

### N#C[C@@H](CF)c1ccc([N+](=O)[O-])cc1

conformer,shape,ΔE (eV)
1,C2-C3-C4-F5 -173°; C2-C3-C6-C7 156°; C8-C9-N10-O11 -2°,0.000
2,C2-C3-C4-F5 -63°; C2-C3-C6-C7 154°; C8-C9-N10-O11 179°,0.018